Calculated isomers (gas phase, 298.15 K, ±0.011 eV):

C4H7BrO2S:

{"isomer": "COC(=O)CSCBr", "delta_h_relative_to_the_lowest_isomer_listed_ev": 0.496}
{"isomer": "CC(=O)OCSCBr", "delta_h_relative_to_the_lowest_isomer_listed_ev": 0.371}
{"isomer": "CC(=O)OC[C@H](S)Br", "delta_h_relative_to_the_lowest_isomer_listed_ev": 0.258}
{"isomer": "O=C(O)CCSCBr", "delta_h_relative_to_the_lowest_isomer_listed_ev": 0.000}

C11H13NO2:

{"isomer": "C=C(N)CO/C=C/Oc1ccccc1", "delta_h_relative_to_the_lowest_isomer_listed_ev": 0.025}
{"isomer": "C=C(N)CO/C=C\\Oc1ccccc1", "delta_h_relative_to_the_lowest_isomer_listed_ev": 0.000}

C3H5ClO:

{"isomer": "O/C=C\\CCl", "delta_h_relative_to_the_lowest_isomer_listed_ev": 0.919}
{"isomer": "O=CCCCl", "delta_h_relative_to_the_lowest_isomer_listed_ev": 0.574}
{"isomer": "C[C@H](Cl)C=O", "delta_h_relative_to_the_lowest_isomer_listed_ev": 0.543}
{"isomer": "CCC(=O)Cl", "delta_h_relative_to_the_lowest_isomer_listed_ev": 0.000}

C7H13BO3S:

{"isomer": "OB(O)[C@H]1C[C@@H]2OCCC[C@@H]2S1", "delta_h_relative_to_the_lowest_isomer_listed_ev": 0.311}
{"isomer": "OB(O)[C@H]1C[C@@H]2OCCC[C@H]2S1", "delta_h_relative_to_the_lowest_isomer_listed_ev": 0.148}
{"isomer": "OB(O)[C@H]1C[C@H]2OCCC[C@@H]2S1", "delta_h_relative_to_the_lowest_isomer_listed_ev": 0.138}
{"isomer": "OB(O)[C@H]1C[C@H]2OCCC[C@H]2S1", "delta_h_relative_to_the_lowest_isomer_listed_ev": 0.000}